# Calculated bonds broken and formed (gas phase, 298.15 K, bond dissociation enthalpies in kJ/mol, ±2 kJ/mol)

C#CCCOC(=O)O + [H][H] (hydrogen) -> O=C(O)O + C#CCC (ethylacetylene)
Broken: O-C in C#CCCOC(=O)O 379, H-H in [H][H] (hydrogen) 435
Formed: O-H in O=C(O)O 462, C-H in C#CCC (ethylacetylene) 428
ΔH = 814 - 890 = -76 kJ/mol

C=CCCOC(=O)O + O (water) -> C=C(O)CCOC(=O)O + [H][H] (hydrogen)
Broken: C-H in C=CCCOC(=O)O 453, O-H in O (water) 496
Formed: C-O in C=C(O)CCOC(=O)O 461, H-H in [H][H] (hydrogen) 435
ΔH = 949 - 896 = 53 kJ/mol